## Computed bond lengths and angles (gas phase, atoms numbered as in the SMILES, hydrogens last)

### C#Cc1cocc1/N=N/[C@H]1C[C@@H](NCF)S[C@H]1N

bond,length (Å)
C1#C2,1.207
C2-C3,1.419
C3:C4,1.360
C4:O5,1.358
O5:C6,1.351
C6:C7,1.358
C7-N8,1.402
N8=N9,1.249
N9-C10,1.457
C10-C11,1.521
C11-C12,1.529
C12-N13,1.439
N13-C14,1.405
C14-F15,1.406
C12-S16,1.859
S16-C17,1.807
C17-N18,1.456
C7:C3,1.449
C17-C10,1.530
C1-H19,1.062
C4-H20,1.074
C6-H21,1.074
C10-H22,1.092
C11-H23,1.089
C11-H24,1.089
C12-H25,1.089
N13-H26,1.011
C14-H27,1.088
C14-H28,1.087
C17-H29,1.094
N18-H30,1.014
N18-H31,1.010

angle,value (degrees)
C1-C2-C3,177.1
C2-C3-C4,125.2
C2-C3-C7,130.2
C4-C3-C7,104.7
C3-C4-O5,111.4
C4-O5-C6,106.9
O5-C6-C7,110.6
C6-C7-N8,121.7
C6-C7-C3,106.4
N8-C7-C3,131.9
C7-N8-N9,113.3
N8-N9-C10,112.7
N9-C10-C11,110.7
N9-C10-C17,109.4

### C[C@H](C/C=N\c1ncns1)c1nonc1/C=C/C(C)(C)C

bond,length (Å)
C1-C2,1.526
C2-C3,1.542
C3-C4,1.497
C4=N5,1.278
N5-C6,1.384
C6:N7,1.314
N7:C8,1.366
C8:N9,1.311
N9:S10,1.652
C2-C11,1.502
C11:N12,1.303
N12:O13,1.365
O13:N14,1.364
N14:C15,1.310
C15-C16,1.458
C16=C17,1.337
C17-C18,1.504
C18-C19,1.523
C18-C20,1.533
C18-C21,1.533
S10:C6,1.717
C15:C11,1.437
C1-H22,1.088
C1-H23,1.089
C1-H24,1.089
C2-H25,1.088
C3-H26,1.092
C3-H27,1.089
C4-H28,1.088
C8-H29,1.080
C16-H30,1.082
C17-H31,1.084
C19-H32,1.090
C19-H33,1.090
C19-H34,1.090
C20-H35,1.090
C20-H36,1.091
C20-H37,1.091
C21-H38,1.090
C21-H39,1.091
C21-H40,1.091

angle,value (degrees)
C1-C2-C3,109.6
C1-C2-C11,111.2
C3-C2-C11,110.9
C2-C3-C4,113.4
C3-C4-N5,127.8
C4-N5-C6,120.0
N5-C6-N7,126.0
N5-C6-S10,121.9
N7-C6-S10,111.9
C6-N7-C8,107.9
N7-C8-N9,120.3
C8-N9-S10,107.2
N9-S10-C6,92.6
C2-C11-N12,120.2

### C=CCc1cccc(Cc2ccc(Cl)cc2)c1

bond,length (Å)
C1=C2,1.332
C2-C3,1.506
C3-C4,1.502
C4:C5,1.396
C5:C6,1.388
C6:C7,1.392
C7:C8,1.392
C8-C9,1.509
C9-C10,1.509
C10:C11,1.396
C11:C12,1.387
C12:C13,1.390
C13-Cl14,1.732
C13:C15,1.386
C15:C16,1.392
C8:C17,1.395
C17:C4,1.391
C16:C10,1.392
C1-H18,1.080
C1-H19,1.081
C2-H20,1.085
C3-H21,1.093
C3-H22,1.093
C5-H23,1.082
C6-H24,1.081
C7-H25,1.082
C9-H26,1.092
C9-H27,1.092
C11-H28,1.082
C12-H29,1.080
C15-H30,1.080
C16-H31,1.082
C17-H32,1.084

angle,value (degrees)
C1-C2-C3,125.6
C2-C3-C4,114.0
C3-C4-C5,120.6
C3-C4-C17,120.5
C5-C4-C17,118.8
C4-C5-C6,120.4
C5-C6-C7,120.1
C6-C7-C8,120.4
C7-C8-C9,121.0
C7-C8-C17,118.8
C9-C8-C17,120.2
C8-C9-C10,113.2
C9-C10-C11,120.4
C9-C10-C16,121.2

### COc1oc(Cl)c2c1[C@H](NC(=O)CNN)[C@@]2(Cl)C(C)(C)C

bond,length (Å)
C1-O2,1.426
O2-C3,1.328
C3:O4,1.362
O4:C5,1.381
C5-Cl6,1.691
C5:C7,1.345
C7:C8,1.421
C8-C9,1.514
C9-N10,1.425
N10-C11,1.360
C11=O12,1.218
C11-C13,1.519
C13-N14,1.456
N14-N15,1.425
C9-C16,1.623
C16-Cl17,1.797
C16-C18,1.536
C18-C19,1.528
C18-C20,1.527
C18-C21,1.533
C8:C3,1.354
C16-C7,1.512
C1-H22,1.083
C1-H23,1.090
C1-H24,1.090
C9-H25,1.086
N10-H26,1.009
C13-H27,1.092
C13-H28,1.095
N14-H29,1.012
N15-H30,1.011
N15-H31,1.016
C19-H32,1.090
C19-H33,1.088
C19-H34,1.092
C20-H35,1.090
C20-H36,1.091
C20-H37,1.089
C21-H38,1.090
C21-H39,1.090
C21-H40,1.089

angle,value (degrees)
C1-O2-C3,111.9
O2-C3-O4,113.7
O2-C3-C8,136.9
O4-C3-C8,109.4
C3-O4-C5,107.8
O4-C5-Cl6,115.8
O4-C5-C7,108.5
Cl6-C5-C7,135.6
C5-C7-C8,107.7
C5-C7-C16,158.6
C8-C7-C16,93.6
C7-C8-C9,94.0
C7-C8-C3,106.6
C9-C8-C3,159.3